**Heats of reaction (computed, gas phase, 298.15 K, from a machine-learned potential, ±0.7 kcal/mol)**

reaction: type, ΔH (kcal/mol)
CC#CCC(N)P(C)C + [H][H] -> CC=CCC(N)P(C)C: hydrogenation of the C#C bond to C=C, -38.1
C#CC(COc1ccccc1)=NO + ClCl -> C#CC(=NO)C(Cl)Oc1ccccc1 + Cl: chlorination of a saturated carbon, -29.8
CC(=O)c1ccc(Br)nc1 + O[N+](=O)[O-] -> CC(=O)c1ccc(Br)nc1[N+](=O)[O-] + O: nitration of the aromatic ring with nitric acid, -21.9
CC(=O)c1ccnc(CO)n1 + [H][H] -> CC(O)c1ccnc(CO)n1: hydrogenation of the C=O bond, -15.8